One bond to hydrogen stretched or pressed, computed positions (pm) and forces (nN, ±0.014). Atoms in the order of the SMILES, hydrogens last

molecule,bond,relaxed length (pm),length (pm),"force on H, away from its neighbour (nN)",energy above the relaxed shape (zJ)
CO[C@H](CN)C[S@@](C)=O,C1–H11,108.7,130.5,-6.458,87

## CO[C@H](CN)C[S@@](C)=O

{"atoms": ["C", "O", "C", "C", "N", "C", "S", "C", "O", "H", "H", "H", "H", "H", "H", "H", "H", "H", "H", "H", "H", "H"],
 "positions": [[57.5, -152.5, 181.6], [-15.8, -35.8, 146.6], [38.9, 34.3, 35.8], [70.5, 176.1, 79.5], [166.9, 171.7, 188.7], [-61.7, 33.5, -78.0], [-92.5, -136.5, -130.8], [-183.7, -93.4, -279.3], [38.5, -190.5, -175.3], [159.1, -126.7, 212.0], [-5.5, -207.4, 281.9], [62.1, -223.0, 98.5], [131.0, -14.2, 2.9], [-23.7, 225.9, 105.8], [114.7, 230.0, -4.3], [123.1, 128.8, 269.2], [193.7, 265.2, 216.0], [-156.9, 75.7, -45.3], [-23.5, 88.6, -164.3], [-210.2, -186.6, -328.5], [-273.9, -38.7, -252.0], [-119.3, -33.9, -343.8]],
 "forces": [[-2.833, -2.07, 4.219], [-0.047, -0.355, 0.342], [0.032, 0.017, -0.08], [0.058, -0.014, 0.021], [-0.006, -0.001, -0.046], [-0.011, -0.025, -0.003], [0.015, -0.005, 0.0], [-0.024, 0.05, -0.019], [-0.008, 0.013, 0.015], [-0.139, -0.077, 0.282], [3.143, 2.691, -4.958], [-0.203, -0.166, 0.175], [0.035, -0.008, -0.012], [-0.025, 0.004, 0.002], [-0.007, -0.015, 0.01], [-0.02, -0.017, 0.026], [0.01, 0.022, 0.007], [0.005, 0.003, 0.003], [0.009, -0.007, 0.004], [-0.001, -0.003, 0.001], [0.038, -0.02, -0.008], [-0.022, -0.02, 0.019]]}